**Calculated deprotonation enthalpies (isolated molecules, 298.15 K, ±0.03 eV)**

CC(=O)OB(O)N(CN)c1nnno1:

ion formed: atom, deprotonation enthalpy (eV)
CC(=O)OB([O-])N(CN)c1nnno1: O, 14.460
[CH2-]C(=O)OB(O)N(CN)c1nnno1: C, 14.926

CC(=O)OC(=O)C(N)=C(O)C1(COC(=O)CN)Cc2snnc2N1:

CC(=O)OC(=O)C(N)=C([O-])C1(COC(=O)CN)Cc2snnc2N1: O, 13.820
CC(=O)OC(=O)C(N)=C(O)C1(COC(=O)[CH-]N)Cc2snnc2N1: C, 15.116
CC(=O)OC(=O)C([NH-])=C(O)C1(COC(=O)CN)Cc2snnc2N1: N, 15.450